Calculated reaction energies (gas phase, 298.15 K, machine-learned potential, ±2 kJ/mol)

reaction: type | heat of reaction (kJ/mol) | ΔG (kJ/mol) | log10 K
N#CCC(CO)CO + C ⇌ C#N + CCC(CO)CO: exchange of groups with methane | 48 | 47 | -8.2
N#CCC(CO)CO + O ⇌ NC(=O)CC(CO)CO: addition of water to the C≡N bond | -69 | -23 | 4.0
NC(=O)C(CO)CO ⇌ C=C(CO)C(N)=O + O: loss of water | 43 | -5 | 0.8
NC(=O)C(CO)CO ⇌ NC(=O)C(C=O)CO + [H][H]: loss of hydrogen from the alcohol | 76 | 39 | -6.9
NC(CO)CO + C ⇌ CCO + NCCO: exchange of groups with methane | 26 | 16 | -2.8
NC(CO)CO + ClCl ⇌ NC(CO)C(O)Cl + Cl: chlorination of a saturated carbon | -146 | -142 | 24.9
OCC(CO)C(F)F + C ⇌ CC(F)F + OCCCO: exchange of groups with methane | 6 | -4 | 0.8
OCC(CO)C(F)F ⇌ C=C(CO)C(F)F + O: loss of water | 42 | -9 | 1.6
OCC(CO)C1CO1 + O ⇌ OCC(O)C(CO)CO: opening of the epoxide with water | -94 | -46 | 8.1
OCC(CO)C1CO1 ⇌ C=C(CO)C1CO1 + O: loss of water | 32 | -15 | 2.6
OCC(CO)CO + C ⇌ CCO + OCCCO: exchange of groups with methane | 19 | 8 | -1.4
OCC(CO)CO + C ⇌ CC(CO)CO + CO: exchange of groups with methane | 26 | 15 | -2.6